# Geometry (computed, gas phase, Å, at the energy minimum)

26
C11H11ClO2S
C -2.007 2.627 -0.418
C -3.021 1.358 -2.207
H 3.855 -1.959 0.739
H -0.469 1.632 0.682
H 4.200 -2.225 2.469
H 1.799 -1.103 -1.220
H -1.949 3.540 0.155
H -3.741 1.293 -3.009
C 1.141 -0.898 0.890
H 1.441 0.572 -0.723
Cl -3.958 3.860 -1.821
C 1.200 -0.476 -0.561
C -2.183 0.288 -1.907
S 2.311 -0.921 2.184
C -0.345 -0.784 -0.568
O 1.634 -1.330 3.377
H -2.256 -0.621 -2.490
H -0.599 -1.638 -1.196
C -1.180 1.551 -0.131
C -2.923 2.520 -1.458
C 3.424 -2.205 1.706
O 3.029 0.319 2.138
H 2.888 -3.149 1.680
C -0.173 -1.151 0.898
C -1.255 0.370 -0.873
H -0.863 -1.468 1.666

Structure: CS(=O)(=O)C1=C[C@@H](c2ccc(Cl)cc2)C1

20
C8H7BrClNO2
H -2.634 -0.564 -0.873
Cl -0.880 -2.515 -2.060
H -2.089 0.920 -1.654
C 0.404 -0.596 1.782
C -0.683 0.109 -0.260
C 1.355 0.392 1.583
O 2.436 -0.210 3.526
H 2.075 2.006 0.381
C 0.289 1.096 -0.426
O 3.270 1.413 2.359
C -1.274 -0.846 -2.495
C -1.766 -0.057 -1.292
H -0.381 -0.412 -2.931
Br -2.612 -0.817 -3.899
H 0.239 1.762 -1.279
C 1.318 1.246 0.492
H 0.473 -1.237 2.647
C -0.614 -0.732 0.850
N 2.437 0.543 2.565
H -1.362 -1.502 0.984

Structure: O=[N+]([O-])c1ccc(C[C@@H](Cl)Br)cc1